# Computed bond dissociation enthalpies of CCC(C)(C)CCl (isolated molecules, 298.15 K, machine-learned potential, ±0.4 kcal/mol)

| bond | radicals formed | bond dissociation enthalpy (kcal/mol) |
| --- | --- | --- |
| C-H | [CH2]C(C)(CC)CCl + [H] | 102.1 |
| C-H | [CH2]CC(C)(C)CCl + [H] | 100.7 |
| C-H | C[CH]C(C)(C)CCl + [H] | 99.1 |
| C-H | CCC(C)(C)[CH]Cl + [H] | 97.8 |
| C-C | [CH3] + [CH2]C(C)(C)CCl | 89.4 |
| C-C | CC[C](C)C + [CH2]Cl | 86.6 |
| C-Cl | [CH2]C(C)(C)CC + [Cl] | 86.5 |
| C-C | CC[C](C)CCl + [CH3] | 85.2 |
| C-C | [CH2]C + C[C](C)CCl | 83.8 |